# Calculated conformers (gas phase, atoms numbered as in the SMILES, hydrogens last, from a machine-learned potential, ±0.4 kJ/mol)

## CC(C)[C@@H](Cc1ccc([N+](=O)[O-])cc1)C(=O)O

| conformer | shape | relative energy (kJ/mol) |
| --- | --- | --- |
| 1 | C1-C2-C4-C5 -53°; C2-C4-C5-C6 -166°; C4-C5-C6-C7 82°; C8-C9-N10-O11 180°; C2-C4-C15-O16 -98° | 0.0 |
| 2 | C1-C2-C4-C5 -59°; C2-C4-C5-C6 -169°; C4-C5-C6-C7 83°; C8-C9-N10-O11 0°; C2-C4-C15-O16 -83° | 0.5 |
| 3 | C1-C2-C4-C5 -177°; C2-C4-C5-C6 176°; C4-C5-C6-C7 73°; C8-C9-N10-O11 179°; C2-C4-C15-O16 114° | 3.5 |
| 4 | C1-C2-C4-C5 -60°; C2-C4-C5-C6 -59°; C4-C5-C6-C7 111°; C8-C9-N10-O11 -180°; C2-C4-C15-O16 -83° | 4.3 |
| 5 | C1-C2-C4-C5 179°; C2-C4-C5-C6 64°; C4-C5-C6-C7 86°; C8-C9-N10-O11 0°; C2-C4-C15-O16 -27° | 7.0 |

## CC(C)C[C@@H](C(=O)O)c1ccc(C(F)(F)F)cc1

| conformer | shape | relative energy (kJ/mol) |
| --- | --- | --- |
| 1 | C1-C2-C4-C5 176°; C2-C4-C5-C6 -179°; C4-C5-C6-O7 34°; C5-C6-O8-H29 -177°; C4-C5-C9-C10 -61° | 0.0 |
| 2 | C1-C2-C4-C5 62°; C2-C4-C5-C6 62°; C4-C5-C6-O7 40°; C5-C6-O8-H29 -177°; C4-C5-C9-C10 -66° | 0.1 |
| 3 | C1-C2-C4-C5 -61°; C2-C4-C5-C6 176°; C4-C5-C6-O7 -128°; C5-C6-O8-H29 179°; C4-C5-C9-C10 -56° | 4.3 |
| 4 | C1-C2-C4-C5 -57°; C2-C4-C5-C6 80°; C4-C5-C6-O7 38°; C5-C6-O8-H29 -177°; C4-C5-C9-C10 -62° | 5.6 |
| 5 | C1-C2-C4-C5 -62°; C2-C4-C5-C6 77°; C4-C5-C6-O7 -136°; C5-C6-O8-H29 177°; C4-C5-C9-C10 130° | 8.3 |